## Computed bond dissociation enthalpies (gas phase, 298.15 K, some bonds left out, ±1.9 kJ/mol)

### N#CCc1ncns1

{"bond": "C-H", "radicals_formed": "N#CCc1n[c]ns1 + [H] (hydrogen atom)", "bond_dissociation_enthalpy_kj_per_mol": 477}
{"bond": "C-C", "radicals_formed": "[C]#N + [CH2]c1ncns1", "bond_dissociation_enthalpy_kj_per_mol": 442}
{"bond": "C-C", "radicals_formed": "[CH2]C#N + [c]1ncns1", "bond_dissociation_enthalpy_kj_per_mol": 398}
{"bond": "C-H", "radicals_formed": "N#C[CH]c1ncns1 + [H] (hydrogen atom)", "bond_dissociation_enthalpy_kj_per_mol": 353}

### N#CCc1nnns1

{"bond": "C-C", "radicals_formed": "[C]#N + [CH2]c1nnns1", "bond_dissociation_enthalpy_kj_per_mol": 443}
{"bond": "C-C", "radicals_formed": "[CH2]C#N + [c]1nnns1", "bond_dissociation_enthalpy_kj_per_mol": 405}
{"bond": "C-H", "radicals_formed": "N#C[CH]c1nnns1 + [H] (hydrogen atom)", "bond_dissociation_enthalpy_kj_per_mol": 358}

### N#CCn1c(CO)nnc1Oc1nnsn1

{"bond": "C-C", "radicals_formed": "[C]#N + [CH2]n1c(CO)nnc1Oc1nnsn1", "bond_dissociation_enthalpy_kj_per_mol": 458}
{"bond": "C-C", "radicals_formed": "N#CCn1[c]nnc1Oc1nnsn1 + [CH2]O", "bond_dissociation_enthalpy_kj_per_mol": 458}
{"bond": "O-H", "radicals_formed": "N#CCn1c(C[O])nnc1Oc1nnsn1 + [H] (hydrogen atom)", "bond_dissociation_enthalpy_kj_per_mol": 448}
{"bond": "C-H", "radicals_formed": "N#C[CH]n1c(CO)nnc1Oc1nnsn1 + [H] (hydrogen atom)", "bond_dissociation_enthalpy_kj_per_mol": 374}
{"bond": "C-H", "radicals_formed": "N#CCn1c([CH]O)nnc1Oc1nnsn1 + [H] (hydrogen atom)", "bond_dissociation_enthalpy_kj_per_mol": 364}
{"bond": "C-O", "radicals_formed": "[CH2]c1nnc(Oc2nnsn2)n1CC#N + [OH] (hydroxyl radical)", "bond_dissociation_enthalpy_kj_per_mol": 350}
{"bond": "C-O", "radicals_formed": "N#CCn1c([O])nnc1CO + [c]1nnsn1", "bond_dissociation_enthalpy_kj_per_mol": 310}
{"bond": "C-N", "radicals_formed": "[CH2]C#N + OCC1=NN=C(Oc2nnsn2)[N]1", "bond_dissociation_enthalpy_kj_per_mol": 281}